Computed bond strengths of NCC1CCN([N+](=O)[O-])CC1 (gas phase, 298.15 K, from a machine-learned potential, ±0.5 kcal/mol):

bond,radicals formed,bond dissociation enthalpy (kcal/mol)
C-H,NCC1[CH]CN([N+](=O)[O-])CC1 + [H],100.3
N-H,[NH]CC1CCN([N+](=O)[O-])CC1 + [H],99.5
C-H,NC[C]1CCN([N+](=O)[O-])CC1 + [H],98.2
C-H,NCC1C[CH]N([N+](=O)[O-])CC1 + [H],92.8
C-H,N[CH]C1CCN([N+](=O)[O-])CC1 + [H],92.3
C-N,[NH2] + [CH2]C1CCN([N+](=O)[O-])CC1,85.9
C-C,[CH2]N + O=[N+]([O-])N1CC[CH]CC1,81.6
N-N,NCC1CC[N]CC1 + O=[N+][O-],49.0